Relaxed molecules, calculated positions (bohr). Atoms in the order of the SMILES, hydrogens last

Clc1ccc([C@@H]2C=C(c3ccccc3)C2)cc1

Bonds of each atom but hydrogen, with their lengths:
Cl1: C2 3.276
C2: Cl1 3.276, C3 2.619, C17 2.626
C3: C2 2.619, C4 2.630, H18 2.041
C4: C3 2.630, C5 2.630, H19 2.046
C5: C4 2.630, C6 2.837, C16 2.640
C6: C5 2.837, C7 2.866, C15 2.969, H20 2.061
C7: C6 2.866, C8 2.546, H21 2.044
C8: C7 2.546, C9 2.751, C15 2.863
C9: C8 2.751, C10 2.645, C14 2.639
C10: C9 2.645, C11 2.619, H22 2.044
C11: C10 2.619, C12 2.634, H23 2.043
C12: C11 2.634, C13 2.626, H24 2.043
C13: C12 2.626, C14 2.627, H25 2.043
C14: C9 2.639, C13 2.627, H26 2.046
C15: C6 2.969, C8 2.863, H27 2.061, H28 2.060
C16: C5 2.640, C17 2.622, H29 2.046
C17: C2 2.626, C16 2.622, H30 2.040

Angles: Cl1–C2–C3 120°, Cl1–C2–C17 119°, C3–C2–C17 121°, C2–C3–C4 119°, C3–C4–C5 121°, C4–C5–C6 121°, C4–C5–C16 118°, C6–C5–C16 120°, C5–C6–C7 117°, C5–C6–C15 117°, C7–C6–C15 85°, C6–C7–C8 95°, C7–C8–C9 135°, C7–C8–C15 94°, C9–C8–C15 131°, C8–C9–C10 121°, C8–C9–C14 120°, C10–C9–C14 119°, C9–C10–C11 120°, C10–C11–C12 120°, C11–C12–C13 120°, C12–C13–C14 120°, C9–C14–C13 121°, C6–C15–C8 86°, C5–C16–C17 121°, C2–C17–C16 119°

{"atoms": ["Cl", "C", "C", "C", "C", "C", "C", "C", "C", "C", "C", "C", "C", "C", "C", "C", "C", "H", "H", "H", "H", "H", "H", "H", "H", "H", "H", "H", "H", "H"],
 "positions": [[9.952, -5.65, 3.958], [7.848, -3.652, 2.438], [8.733, -1.954, 0.651], [7.022, -0.362, -0.555], [4.453, -0.446, 0.002], [2.609, 1.254, -1.324], [0.611, 2.526, 0.289], [-1.347, 1.396, -0.882], [-4.085, 1.464, -0.626], [-5.258, 3.028, 1.156], [-7.867, 3.056, 1.386], [-9.351, 1.524, -0.16], [-8.205, -0.036, -1.934], [-5.588, -0.064, -2.165], [0.326, -0.071, -2.684], [3.617, -2.172, 1.817], [5.294, -3.778, 3.034], [10.726, -1.879, 0.216], [7.707, 0.966, -1.952], [3.627, 2.546, -2.566], [0.769, 3.852, 1.837], [-4.11, 4.218, 2.357], [-8.752, 4.271, 2.77], [-11.386, 1.55, 0.024], [-9.346, -1.229, -3.138], [-4.692, -1.281, -3.544], [0.305, -2.118, -2.448], [0.119, 0.394, -4.68], [1.628, -2.25, 2.289], [4.643, -5.111, 4.435]]}

CC(C)(C)[C@@H]1CCC=C[C@H]1CCl

Bonds of each atom but hydrogen, with their lengths:
C1: C2 2.893, H13 2.055, H14 2.062, H15 2.059
C2: C1 2.893, C3 2.890, C4 2.894, C5 2.939
C3: C2 2.890, H16 2.063, H17 2.062, H18 2.061
C4: C2 2.894, H19 2.061, H20 2.063, H21 2.061
C5: C2 2.939, C6 2.899, C10 2.909, H22 2.068
C6: C5 2.899, C7 2.877, H23 2.066, H24 2.059
C7: C6 2.877, C8 2.826, H25 2.064, H26 2.066
C8: C7 2.826, C9 2.522, H27 2.049
C9: C8 2.522, C10 2.847, H28 2.050
C10: C5 2.909, C9 2.847, C11 2.883, H29 2.066
C11: C10 2.883, Cl12 3.385, H30 2.053, H31 2.054
Cl12: C11 3.385

Angles: C1–C2–C3 109°, C1–C2–C4 108°, C1–C2–C5 114°, C3–C2–C4 108°, C3–C2–C5 110°, C4–C2–C5 108°, C2–C5–C6 117°, C2–C5–C10 113°, C6–C5–C10 109°, C5–C6–C7 114°, C6–C7–C8 111°, C7–C8–C9 123°, C8–C9–C10 125°, C5–C10–C9 113°, C5–C10–C11 112°, C9–C10–C11 108°, C10–C11–Cl12 112°

{"atoms": ["C", "C", "C", "C", "C", "C", "C", "C", "C", "C", "C", "Cl", "H", "H", "H", "H", "H", "H", "H", "H", "H", "H", "H", "H", "H", "H", "H", "H", "H", "H", "H"],
 "positions": [[-0.583, 0.098, -3.764], [-2.154, 0.137, -1.335], [-3.749, 2.547, -1.31], [-3.973, -2.113, -1.405], [-0.572, -0.052, 1.135], [0.656, 2.396, 2.085], [2.874, 3.308, 0.495], [4.615, 1.175, -0.143], [3.97, -1.249, 0.121], [1.434, -2.157, 1.044], [1.831, -3.409, 3.61], [-0.893, -5.16, 4.597], [0.698, 1.7, -3.895], [-1.851, 0.171, -5.388], [0.537, -1.622, -3.927], [-4.852, 2.694, 0.427], [-5.066, 2.531, -2.896], [-2.587, 4.241, -1.482], [-5.236, -2.086, 0.223], [-5.123, -2.046, -3.116], [-2.975, -3.916, -1.39], [-1.944, -0.595, 2.584], [1.356, 2.033, 3.995], [-0.757, 3.881, 2.275], [3.918, 4.761, 1.524], [2.22, 4.218, -1.241], [6.478, 1.638, -0.859], [5.336, -2.703, -0.351], [0.801, -3.652, -0.233], [3.383, -4.752, 3.543], [2.208, -2.022, 5.078]]}

O=C(C[C@@H](O)CO)C[N+](=O)[O-]

Bonds of each atom but hydrogen, with their lengths:
O1: C2 2.286
C2: O1 2.286, C3 2.840, C8 2.888
C3: C2 2.840, C4 2.869, H12 2.068, H13 2.067
C4: C3 2.869, O5 2.682, C6 2.859, H14 2.067
O5: C4 2.682, H15 1.815
C6: C4 2.859, O7 2.662, H16 2.069, H17 2.059
O7: C6 2.662, H18 1.818
C8: C2 2.888, N9 2.807, H19 2.049, H20 2.050
N9: C8 2.807, O10 2.307, O11 2.311
O10: N9 2.307
O11: N9 2.311

Angles: O1–C2–C3 124°, O1–C2–C8 117°, C3–C2–C8 120°, C2–C3–C4 112°, C3–C4–O5 111°, C3–C4–C6 111°, O5–C4–C6 106°, C4–C6–O7 111°, C2–C8–N9 112°, C8–N9–O10 117°, C8–N9–O11 117°, O10–N9–O11 126°

C4 [C@@H]: H14, O5, C6 clockwise seen from C3

{"atoms": ["O", "C", "C", "C", "O", "C", "O", "C", "N", "O", "O", "H", "H", "H", "H", "H", "H", "H", "H", "H"],
 "positions": [[2.571, -1.303, -3.014], [0.444, -0.606, -2.548], [-0.459, 0.051, 0.063], [1.548, -0.433, 2.055], [3.705, 1.11, 1.655], [0.598, 0.221, 4.671], [2.457, -0.26, 6.514], [-1.369, -0.377, -4.784], [-3.937, 0.434, -3.993], [-4.355, 2.702, -3.93], [-5.422, -1.227, -3.381], [-2.173, -1.037, 0.455], [-1.011, 2.043, 0.063], [2.096, -2.426, 2.022], [4.545, 0.483, 0.173], [0.019, 2.207, 4.693], [-1.036, -0.941, 5.14], [3.979, 0.537, 5.919], [-0.648, 1.032, -6.086], [-1.549, -2.21, -5.685]]}